Computed conformers of C=C[C@H]1[C@@H](O)C[C@]2(OC)COO[C@H]12 (isolated molecules, atoms numbered as in the SMILES, hydrogens last, ±0.4 kJ/mol)

conformer	shape	energy above the lowest (kJ/mol)
1	C1-C2-C3-C4 101°; C3-C4-O5-H19 43°; C6-C7-O8-C9 -176°	0.0
2	C1-C2-C3-C4 -96°; C3-C4-O5-H19 62°; C6-C7-O8-C9 -58°	1.7
3	C1-C2-C3-C4 126°; C3-C4-O5-H19 84°; C6-C7-O8-C9 -179°; hydrogen bond O5-H···O8 2.07 Å	2.1
4	C1-C2-C3-C4 129°; C3-C4-O5-H19 154°; C6-C7-O8-C9 159°	2.8
5	C1-C2-C3-C4 125°; C3-C4-O5-H19 69°; C6-C7-O8-C9 -64°; hydrogen bond O5-H···O8 2.06 Å	4.4